**Conformers, computed (gas phase, atoms numbered as in the SMILES, hydrogens last, from a machine-learned potential, ±0.004 eV)**

C#CC1=CCC[C@H]1c1ccc(N)cc1:

conformer	shape	ΔE (eV)
1	C6-C7-C8-C9 -110°; C10-C11-N12-H24 -27°	0.000
2	C6-C7-C8-C9 -101°; C10-C11-N12-H24 -155°	0.010

C#CC1=CCC[C@H]1c1ccc(OC)cc1:

conformer	shape	ΔE (eV)
1	C6-C7-C8-C9 -111°; C10-C11-O12-C13 0°	0.000
2	C6-C7-C8-C9 -109°; C10-C11-O12-C13 179°	0.005
3	C6-C7-C8-C9 -93°; C10-C11-O12-C13 -179°	0.012
4	C6-C7-C8-C9 58°; C10-C11-O12-C13 180°	0.018

C#CC1=CCC[C@H]1c1ccc([N+](=O)[O-])cc1:

conformer	shape	ΔE (eV)
1	C6-C7-C8-C9 70°; C10-C11-N12-O13 -1°	0.000
2	C6-C7-C8-C9 58°; C10-C11-N12-O13 179°	0.022

C#C[C@H]1C=CCC1:

conformer	shape	ΔE (eV)
1	differs in other angles	0.000
2	differs in other angles	0.013

15
C#C[C@H]1C=CCC1 conformer 1, 0.000 eV
C -2.0108 2.0396 -1.2191
C -1.0363 1.4270 -0.8598
C 0.1313 0.6686 -0.4181
C 0.3500 0.6785 1.0804
C 0.7249 -0.5203 1.5248
C 0.8059 -1.5314 0.4119
C 0.0352 -0.8436 -0.7259
H -2.8677 2.5797 -1.5357
H 1.0135 1.0964 -0.9063
H 0.2512 1.5759 1.6728
H 0.9847 -0.7431 2.5496
H 0.3734 -2.4947 0.6800
H 1.8495 -1.7139 0.1414
H -1.0142 -1.1314 -0.6785
H 0.4094 -1.0875 -1.7175

15
C#C[C@H]1C=CCC1 conformer 2, 0.013 eV
C 1.9835 0.6261 -2.0151
C 0.9117 0.4167 -1.5034
C -0.3821 0.1574 -0.8646
C -0.4605 -1.2676 -0.3561
C -0.3722 -1.3220 0.9720
C -0.2267 0.0433 1.5868
C -0.5971 0.9840 0.4280
H 2.9230 0.8131 -2.4718
H -1.1648 0.3686 -1.5949
H -0.5141 -2.1154 -1.0225
H -0.3552 -2.2355 1.5486
H -0.8713 0.1878 2.4533
H 0.8016 0.1961 1.9231
H -1.6535 1.2408 0.4959
H -0.0223 1.9064 0.4206

C#C[C@H]1CCC=C1CC=C:

conformer	shape	ΔE (eV)
1	C6-C7-C8-C9 -111°; C7-C8-C9-C10 -112°	0.000
2	C6-C7-C8-C9 8°; C7-C8-C9-C10 -119°	0.014
3	C6-C7-C8-C9 -9°; C7-C8-C9-C10 117°	0.017
4	C6-C7-C8-C9 -119°; C7-C8-C9-C10 116°	0.022
5	C6-C7-C8-C9 -105°; C7-C8-C9-C10 17°	0.024

C#C[C@H]1CCC=C1[Si](C)(C)C:

conformer	shape	ΔE (eV)
1	C6-C7-Si8-C9 -122°	0.000
2	C6-C7-Si8-C9 -27°	0.008